**Calculated vibrations (isolated molecules, harmonic)**

Nc1cccc(Cc2ccc(Cl)cc2)c1, C13H12ClN

Vibrational wavenumbers, cm⁻¹: 11, 18, 42, 114, 187, 223, 235, 267, 287, 310, 352, 398, 415, 427, 456, 491, 533, 553, 604, 638, 643, 680, 704, 726, 767, 791, 822, 842, 845, 880, 889, 933, 960, 980, 981, 984, 1014, 1036, 1092, 1118, 1120, 1136, 1184, 1191, 1195, 1198, 1226, 1288, 1314, 1327, 1345, 1352, 1363, 1437, 1483, 1501, 1530, 1534, 1621, 1642, 1646, 1656, 1670, 3037, 3080, 3155, 3172, 3177, 3178, 3181, 3199, 3210, 3211, 3566, 3668
Zero-point energy: 5.892 eV
Entropy at 298.15 K (vibrations below 60 cm^-1 counted as 60): 474.2 J/(mol K)
Rotational constants (GHz): 1.170, 0.236, 0.223

O=C(N[C@@H]1SCS[C@@H]1Cl)[C@@]12CCCC[C@H]1SC2, C11H16ClNOS3

Vibrational wavenumbers, cm⁻¹: 24, 43, 55, 69, 103, 126, 142, 179, 192, 216, 240, 279, 288, 295, 313, 341, 382, 404, 419, 450, 480, 512, 564, 587, 601, 648, 667, 687, 715, 745, 751, 776, 781, 812, 815, 840, 862, 878, 903, 926, 947, 965, 984, 1017, 1068, 1075, 1085, 1102, 1111, 1133, 1158, 1170, 1173, 1188, 1205, 1212, 1234, 1243, 1250, 1267, 1284, 1293, 1334, 1342, 1359, 1371, 1374, 1381, 1403, 1465, 1480, 1487, 1494, 1500, 1511, 1530, 1713, 3020, 3027, 3040, 3046, 3054, 3069, 3081, 3083, 3092, 3101, 3106, 3121, 3133, 3143, 3150, 3494
Zero-point energy: 7.177 eV
Entropy at 298.15 K (vibrations below 60 cm^-1 counted as 60): 545.6 J/(mol K)
Rotational constants (GHz): 0.611, 0.206, 0.198

O=C(N[C@@H]1SCS[C@@H]1Cl)[C@]12CCCC[C@H]1SC2, C11H16ClNOS3

Vibrational wavenumbers, cm⁻¹: 15, 32, 48, 60, 90, 125, 141, 144, 165, 188, 210, 255, 285, 291, 322, 336, 359, 411, 416, 446, 470, 508, 521, 590, 609, 629, 671, 694, 714, 746, 748, 769, 774, 813, 820, 855, 872, 879, 899, 927, 962, 970, 1007, 1032, 1049, 1067, 1083, 1107, 1110, 1129, 1158, 1176, 1179, 1192, 1211, 1212, 1236, 1243, 1252, 1262, 1283, 1303, 1327, 1357, 1372, 1381, 1386, 1396, 1405, 1466, 1478, 1485, 1492, 1494, 1503, 1517, 1729, 3031, 3032, 3034, 3036, 3051, 3070, 3077, 3080, 3080, 3086, 3092, 3104, 3118, 3134, 3148, 3612
Zero-point energy: 7.169 eV
Entropy at 298.15 K (vibrations below 60 cm^-1 counted as 60): 555.6 J/(mol K)
Rotational constants (GHz): 0.703, 0.171, 0.162

O=C(N[C@@H]1SCS[C@H]1Cl)[C@@]12CCCC[C@@H]1SC2, C11H16ClNOS3

Vibrational wavenumbers, cm⁻¹: 20, 30, 53, 71, 95, 113, 137, 157, 175, 202, 222, 228, 277, 282, 323, 330, 357, 383, 422, 441, 512, 528, 564, 572, 603, 656, 695, 708, 713, 748, 762, 764, 772, 796, 805, 830, 866, 875, 907, 928, 945, 956, 1018, 1020, 1030, 1077, 1100, 1102, 1110, 1115, 1138, 1165, 1190, 1200, 1211, 1212, 1229, 1240, 1250, 1266, 1280, 1300, 1309, 1341, 1355, 1367, 1373, 1392, 1395, 1464, 1479, 1489, 1492, 1502, 1522, 1524, 1723, 3022, 3044, 3050, 3055, 3071, 3079, 3080, 3081, 3083, 3097, 3104, 3106, 3132, 3134, 3148, 3538
Zero-point energy: 7.168 eV
Entropy at 298.15 K (vibrations below 60 cm^-1 counted as 60): 553.2 J/(mol K)
Rotational constants (GHz): 0.691, 0.180, 0.165